Calculated conformers (isolated molecules, atoms numbered as in the SMILES, hydrogens last, from a machine-learned potential, ±0.1 kcal/mol)

Cc1ccc(BCCC(=O)O)cc1:

conformer: shape, ΔE (kcal/mol)
1: C4-C5-B6-C7 -6°; C5-B6-C7-C8 141°; B6-C7-C8-C9 -62°; C7-C8-C9-O10 -143°; C8-C9-O11-H24 179°, 0.00
2: C4-C5-B6-C7 0°; C5-B6-C7-C8 179°; B6-C7-C8-C9 -179°; C7-C8-C9-O10 93°; C8-C9-O11-H24 177°, 1.04
3: C4-C5-B6-C7 -178°; C5-B6-C7-C8 101°; B6-C7-C8-C9 179°; C7-C8-C9-O10 97°; C8-C9-O11-H24 177°, 1.55
4: C4-C5-B6-C7 0°; C5-B6-C7-C8 109°; B6-C7-C8-C9 177°; C7-C8-C9-O10 -90°; C8-C9-O11-H24 -177°, 1.60

COCCC(=O)O[C@@H](C)CCl:

1: C1-O2-C3-C4 -175°; O2-C3-C4-C5 64°; C3-C4-C5-O6 50°; C4-C5-O7-C8 179°; C5-O7-C8-C9 158°, 0.00
2: C1-O2-C3-C4 175°; O2-C3-C4-C5 -66°; C3-C4-C5-O6 -45°; C4-C5-O7-C8 179°; C5-O7-C8-C9 83°, 0.32
3: C1-O2-C3-C4 171°; O2-C3-C4-C5 -59°; C3-C4-C5-O6 128°; C4-C5-O7-C8 175°; C5-O7-C8-C9 84°, 0.54
4: C1-O2-C3-C4 -180°; O2-C3-C4-C5 -180°; C3-C4-C5-O6 7°; C4-C5-O7-C8 -178°; C5-O7-C8-C9 157°, 0.67
5: C1-O2-C3-C4 -180°; O2-C3-C4-C5 -179°; C3-C4-C5-O6 3°; C4-C5-O7-C8 179°; C5-O7-C8-C9 86°, 0.80